Electron affinities of radicals, calculated (isolated molecules, 298.15 K, ±2 kJ/mol):

{"radical": "[CH2]S(=O)(=O)CC(O)CO[N+](=O)[O-]", "anion": "[CH2-]S(=O)(=O)CC(O)CO[N+](=O)[O-]", "electron_affinity_kj_per_mol": 274.6}
{"radical": "CS(=O)(=O)[CH]C(O)CO[N+](=O)[O-]", "anion": "CS(=O)(=O)[CH-]C(O)CO[N+](=O)[O-]", "electron_affinity_kj_per_mol": 269.7}
{"radical": "CS(=O)(=O)CC([O])CO[N+](=O)[O-]", "anion": "CS(=O)(=O)CC([O-])CO[N+](=O)[O-]", "electron_affinity_kj_per_mol": 327.5}
{"radical": "C1=CC2=C([N]1)NCNC2", "anion": "c1cc2c([n-]1)NCNC2", "electron_affinity_kj_per_mol": 149.0}
{"radical": "c1cc2c([nH]1)[N]CNC2", "anion": "c1cc2c([nH]1)[N-]CNC2", "electron_affinity_kj_per_mol": 94.1}
{"radical": "c1cc2c([nH]1)NC[N]C2", "anion": "c1cc2c([nH]1)NC[N-]C2", "electron_affinity_kj_per_mol": 109.2}
{"radical": "N#C[CH]CC(N)=O", "anion": "N#C[CH-]CC(N)=O", "electron_affinity_kj_per_mol": 186.8}
{"radical": "N#CC[CH]C(N)=O", "anion": "N#CC[CH-]C(N)=O", "electron_affinity_kj_per_mol": 201.9}
{"radical": "[CH2]C(=O)CS(=O)(=O)NCO", "anion": "[CH2-]C(=O)CS(=O)(=O)NCO", "electron_affinity_kj_per_mol": 291.0}
{"radical": "CC(=O)[CH]S(=O)(=O)NCO", "anion": "CC(=O)[CH-]S(=O)(=O)NCO", "electron_affinity_kj_per_mol": 328.3}
{"radical": "CC(=O)CS(=O)(=O)[N]CO", "anion": "CC(=O)CS(=O)(=O)[N-]CO", "electron_affinity_kj_per_mol": 356.8}
{"radical": "CC(=O)CS(=O)(=O)NC[O]", "anion": "CC(=O)CS(=O)(=O)NC[O-]", "electron_affinity_kj_per_mol": 297.5}